Conformers (calculated, gas phase, atoms numbered as in the SMILES, hydrogens last, ±0.1 kcal/mol)

O=C(CCl)[C@@H](O)[C@H]1CO1:

conformer: shape | energy above the lowest (kcal/mol)
1: O1-C2-C3-Cl4 140°; O1-C2-C5-O6 3°; C2-C5-O6-H13 -1°; C2-C5-C7-C8 -121°; hydrogen bond O6-H···O1 1.98 Å | 0.00
2: O1-C2-C3-Cl4 111°; O1-C2-C5-O6 173°; C2-C5-O6-H13 84°; C2-C5-C7-C8 -163°; hydrogen bond O6-H···O9 2.17 Å | 0.96
3: O1-C2-C3-Cl4 110°; O1-C2-C5-O6 -24°; C2-C5-O6-H13 25°; C2-C5-C7-C8 -42°; hydrogen bond O6-H···O1 2.12 Å | 1.51
4: O1-C2-C3-Cl4 -1°; O1-C2-C5-O6 178°; C2-C5-O6-H13 94°; C2-C5-C7-C8 -163°; hydrogen bond O6-H···O9 2.06 Å | 1.60
5: O1-C2-C3-Cl4 -8°; O1-C2-C5-O6 -14°; C2-C5-O6-H13 14°; C2-C5-C7-C8 -17°; hydrogen bond O6-H···O1 2.02 Å | 1.67

CC/C(O)=C/S(C)(=O)=O:

1: C1-C2-C3-O4 61°; C2-C3-O4-H15 -176°; C3-C5-S6-C7 108°; hydrogen bond O4-H···O9 1.74 Å | 0.00
2: C1-C2-C3-O4 -62°; C2-C3-O4-H15 -177°; C3-C5-S6-C7 109°; hydrogen bond O4-H···O9 1.74 Å | 0.07
3: C1-C2-C3-O4 -179°; C2-C3-O4-H15 -176°; C3-C5-S6-C7 109°; hydrogen bond O4-H···O9 1.74 Å | 0.09

CC/C(O)=C\S(C)(=O)=O:

1: C1-C2-C3-O4 79°; C2-C3-O4-H15 -176°; C3-C5-S6-C7 -90° | 0.00
2: C1-C2-C3-O4 67°; C2-C3-O4-H15 -180°; C3-C5-S6-C7 82° | 0.64
3: C1-C2-C3-O4 85°; C2-C3-O4-H15 -177°; C3-C5-S6-C7 102° | 0.83
4: C1-C2-C3-O4 -79°; C2-C3-O4-H15 -2°; C3-C5-S6-C7 99° | 1.11
5: C1-C2-C3-O4 71°; C2-C3-O4-H15 5°; C3-C5-S6-C7 108° | 1.76

C[S@@](=O)/C=C/C(=O)Cc1ccccc1:

1: C1-S2-C4-C5 -118°; C4-C5-C6-O7 2°; C5-C6-C8-C9 66°; C6-C8-C9-C10 69° | 0.00
2: C1-S2-C4-C5 -117°; C4-C5-C6-O7 4°; C5-C6-C8-C9 67°; C6-C8-C9-C10 -106° | 0.00
3: C1-S2-C4-C5 -121°; C4-C5-C6-O7 0°; C5-C6-C8-C9 -66°; C6-C8-C9-C10 -71° | 0.09
4: C1-S2-C4-C5 -120°; C4-C5-C6-O7 2°; C5-C6-C8-C9 173°; C6-C8-C9-C10 70° | 1.16

CN(CC(F)F)[C@@H]1CCCNC1:

1: C1-N2-C3-C4 -88°; N2-C3-C4-F5 -72°; C1-N2-C7-C8 66°; N2 on C7 equatorial | 0.00
2: C1-N2-C3-C4 94°; N2-C3-C4-F5 175°; C1-N2-C7-C8 -41°; N2 on C7 equatorial | 0.04
3: C1-N2-C3-C4 90°; N2-C3-C4-F5 73°; C1-N2-C7-C8 -162°; N2 on C7 equatorial | 0.39
4: C1-N2-C3-C4 69°; N2-C3-C4-F5 63°; C1-N2-C7-C8 178°; N2 on C7 equatorial | 1.13
5: C1-N2-C3-C4 76°; N2-C3-C4-F5 -58°; C1-N2-C7-C8 -59°; N2 on C7 equatorial | 1.73